Isomers (calculated, gas phase, 298.15 K, from a machine-learned potential, ±0.2 kcal/mol):

**C8H12O3**

| isomer | relative enthalpy (kcal/mol) |
| --- | --- |
| C=C(/C=C\CC(=O)O)CCO | 1.4 |
| C=C(/C=C/CC(=O)O)CCO | 0.0 |

**C13H21N5O2S**

| isomer | relative enthalpy (kcal/mol) |
| --- | --- |
| ON[C@H](O[C@]12CCCN[C@@]13NCCC[C@@H]3C2)c1ncsn1 | 49.9 |
| ON[C@H](O[C@]12CCCN[C@]13NCCC[C@H]3C2)c1ncsn1 | 8.1 |
| ON[C@H](O[C@]12CCCN[C@]13NCCC[C@@H]3C2)c1ncsn1 | 0.0 |

**C9H11ClO2**

| isomer | relative enthalpy (kcal/mol) |
| --- | --- |
| CC(=O)O[C@@H]1C=C[C@H](CCl)C=C1 | 0.1 |
| CC(=O)O[C@@H]1C=C[C@@H](CCl)C=C1 | 0.0 |